Computed isomers (isolated molecules, 298.15 K):

**C12H15NO (±1 kJ/mol)**

| isomer | ΔH relative to the lowest isomer listed (kJ/mol) |
| --- | --- |
| C=CC/C=C(\O)Cc1ccc(N)cc1 | 0 |
| C=CC/C=C(/O)Cc1ccc(N)cc1 | 7 |

**C9H18O3 (±2 kJ/mol)**

| isomer | ΔH relative to the lowest isomer listed (kJ/mol) |
| --- | --- |
| CC(C)(C)C[C@H](CO)CC(=O)O | 0 |
| CC(C)(C)[C@H](CO)CCC(=O)O | 4 |
| CC(C)COC(=O)OCC(C)C | 7 |
| CC(=O)OC[C@H](CO)C(C)(C)C | 27 |
| COCC[C@H](C(=O)O)C(C)(C)C | 38 |
| COC(=O)C[C@H](CO)C(C)(C)C | 42 |
| OCCCOCOCC1CCC1 | 230 |
| CC(C)(C)COCOC[C@H]1CO1 | 240 |